Bond strengths (computed, isolated molecules, 298.15 K, ±2 kJ/mol):

COC(=O)C(C)(C)C[N+](=O)[O-]

bond,radicals formed,bond dissociation enthalpy (kJ/mol)
C-H,[CH2]C(C)(C[N+](=O)[O-])C(=O)OC + [H],431
C-O,C[O] + CC(C)([C]=O)C[N+](=O)[O-],422
C-H,[CH2]OC(=O)C(C)(C)C[N+](=O)[O-] + [H],418
C-H,COC(=O)C(C)(C)[CH][N+](=O)[O-] + [H],408
C-O,[CH3] + CC(C)(C[N+](=O)[O-])C([O])=O,372
C-C,CO[C]=O + C[C](C)C[N+](=O)[O-],371
C-C,COC(=O)[C](C)C[N+](=O)[O-] + [CH3],343
C-C,COC(=O)[C](C)C + [CH2][N+](=O)[O-],336
C-N,[CH2]C(C)(C)C(=O)OC + O=[N+][O-],260

C=COC(C=CCl)CC#N

bond,radicals formed,bond dissociation enthalpy (kJ/mol)
C-C,[CH2]C(C=CCl)OC=C + [C]#N,505
C-H,[CH]=COC(C=CCl)CC#N + [H],474
C-H,C=COC([C]=CCl)CC#N + [H],466
C-H,C=[C]OC(C=CCl)CC#N + [H],459
C-H,C=COC(C=[C]Cl)CC#N + [H],457
C-O,[CH]=C + N#CCC([O])C=CCl,430
C-C,C=CO[CH]CC#N + [CH]=CCl,419
C-Cl,[CH]=CC(CC#N)OC=C + [Cl],401
C-H,C=COC([CH]C#N)C=CCl + [H],397
C-H,C=CO[C](C=CCl)CC#N + [H],362
C-C,C=CO[CH]C=CCl + [CH2]C#N,275
C-O,C=C[O] + N#CC[CH]C=CCl,219

CC(C)(C)c1nccs1

bond,radicals formed,bond dissociation enthalpy (kJ/mol)
C-H,CC(C)(C)c1nc[c]s1 + [H],495
C-H,CC(C)(C)c1n[c]cs1 + [H],476
C-H,[CH2]C(C)(C)c1nccs1 + [H],432
C-C,C[C](C)C + [c]1nccs1,424
C-C,[CH3] + C[C](C)c1nccs1,306

CN(C)c1ccc(OC2CCNCC2)nc1C(=O)O

bond,radicals formed,bond dissociation enthalpy (kJ/mol)
C-H,CN(C)c1c[c]c(OC2CCNCC2)nc1C(=O)O + [H],477
C-H,CN(C)c1[c]cc(OC2CCNCC2)nc1C(=O)O + [H],468
C-O,CN(C)c1ccc(OC2CCNCC2)nc1[C]=O + [OH],456
C-O,CN(C)c1cc[c]nc1C(=O)O + [O]C1CCNCC1,438
O-H,CN(C)c1ccc(OC2CCNCC2)nc1C([O])=O + [H],432
C-H,CN(C)c1ccc(OC2[CH]CNCC2)nc1C(=O)O + [H],422
C-H,CN(C)c1ccc(O[C]2CCNCC2)nc1C(=O)O + [H],410
C-C,CN(C)c1[c]nc(OC2CCNCC2)cc1 + O=[C]O,405
C-H,CN(C)c1ccc(OC2C[CH]NCC2)nc1C(=O)O + [H],397
N-H,CN(C)c1ccc(OC2CC[N]CC2)nc1C(=O)O + [H],395
C-N,C[N]C + O=C(O)c1[c]ccc(OC2CCNCC2)n1,390
C-H,[CH2]N(C)c1ccc(OC2CCNCC2)nc1C(=O)O + [H],373
C-O,CN(C)c1ccc([O])nc1C(=O)O + [CH]1CCNCC1,277
C-N,[CH3] + C[N]c1ccc(OC2CCNCC2)nc1C(=O)O,272

O=CC=CC=CCF

bond,radicals formed,bond dissociation enthalpy (kJ/mol)
C-C,[CH]=CC=O + [CH]=CCF,498
C-H,O=C[C]=CC=CCF + [H],475
C-H,O=CC=CC=[C]CF + [H],465
C-H,O=CC=[C]C=CCF + [H],432
C-C,[CH]=CC=CC=O + [CH2]F,432
C-H,O=CC=C[C]=CCF + [H],424
C-C,[CH]=O + [CH]=CC=CCF,414
C-H,O=[C]C=CC=CCF + [H],378
C-F,[CH2]C=CC=CC=O + [F],377
C-H,O=CC=CC=C[CH]F + [H],325